Enthalpies of homolysis of FC(F)(F)c1cnccn1, computed (isolated molecules, 298.15 K, from a machine-learned potential, ±2 kJ/mol)

bond	radicals formed	enthalpy of homolysis (kJ/mol)
C-F	fluorine atom, [F] + F[C](F)c1cnccn1	532
C-H	FC(F)(F)c1[c]nccn1 + hydrogen atom, [H]	455
C-H	FC(F)(F)c1cnc[c]n1 + hydrogen atom, [H]	454
C-H	FC(F)(F)c1cn[c]cn1 + hydrogen atom, [H]	453
C-C	F[C](F)F + [c]1cnccn1	431